## Electron affinities of radicals (computed, isolated molecules, 298.15 K, from a machine-learned potential, ±2 kJ/mol)

| radical | anion | electron affinity (kJ/mol) |
| --- | --- | --- |
| [C]#Cc1cscc1C(C)(C)C | [C-]#Cc1cscc1C(C)(C)C | 308 |
| [C]#Cc1cscc1C(C)=O | [C-]#Cc1cscc1C(C)=O | 338 |
| C#Cc1cscc1C([CH2])=O | C#Cc1cscc1C([CH2-])=O | 198 |
| [C]#Cc1cscc1C(N)=O | [C-]#Cc1cscc1C(N)=O | 359 |
| C#Cc1cscc1C([NH])=O | C#Cc1cscc1C([NH-])=O | 297 |
| [C]#Cc1cscc1C1CC1 | [C-]#Cc1cscc1C1CC1 | 306 |
| [C]#Cc1cscc1CC | [C-]#Cc1cscc1CC | 305 |
| [C]#Cc1cscc1CO | [C-]#Cc1cscc1CO | 336 |
| C#Cc1cscc1C[O] | C#Cc1cscc1C[O-] | 215 |
| [C]#Cc1cscc1F | [C-]#Cc1cscc1F | 318 |